Computed acidities (isolated molecules, 298.15 K, machine-learned potential, ±1.8 kJ/mol)

**O=CC1CCN=N1**

ion formed: atom | deprotonation enthalpy (kJ/mol)
O=C[C-]1CCN=N1: C | 1419

**CC(=O)C(C)=S**

[CH2-]C(=O)C(C)=S: C | 1484